Distorted molecules, calculated positions (Å), displacements from the relaxed shape (Å), forces (eV/Å, ±0.009) and work on the way back, half of force times distance (eV). Atoms in the order of the SMILES, hydrogens last

**CC(=O)/C=C/C=C\c1ccccc1**

atom,x (Å),y (Å),z (Å),dx (Å),dy (Å),dz (Å),Fx (eV/Å),Fy (eV/Å),Fz (eV/Å),work (eV)
C1,1.81,2.97,-0.48,0.00,0.00,0.00,-0.10,-0.32,0.06,0.00
C2,3.04,2.11,-0.28,0.00,0.00,0.00,1.26,-1.58,0.36,0.00
O3,4.16,2.58,-0.38,0.00,0.00,0.00,-0.02,0.47,-0.11,0.00
C4,2.98,0.62,0.07,0.11,-0.06,0.02,-9.83,4.81,-1.07,0.70
C5,1.67,0.08,0.19,0.00,0.00,0.00,3.15,-0.17,0.05,0.00
C6,1.52,-1.31,0.55,0.00,0.00,0.00,-0.21,0.04,-0.02,0.00
C7,0.36,-1.99,0.63,0.00,0.00,0.00,-0.07,-0.12,0.03,0.00
C8,-0.98,-1.48,0.29,0.00,0.00,0.00,0.06,-0.02,0.02,0.00
C9,-1.22,-0.71,-0.85,0.00,0.00,0.00,0.01,0.01,-0.01,0.00
C10,-2.50,-0.25,-1.14,0.00,0.00,0.00,-0.05,0.01,0.01,0.00
C11,-3.56,-0.57,-0.31,0.00,0.00,0.00,0.03,0.00,0.00,0.00
C12,-3.34,-1.36,0.82,0.00,0.00,0.00,-0.01,0.02,-0.04,0.00
C13,-2.06,-1.82,1.10,0.00,0.00,0.00,0.01,-0.01,0.02,0.00
H14,2.13,3.98,-0.70,0.00,0.00,0.00,0.07,-0.05,0.02,0.00
H15,1.19,2.97,0.42,0.00,0.00,0.00,0.00,0.01,0.00,0.00
H16,1.21,2.59,-1.30,0.00,0.00,0.00,-0.01,0.00,0.00,0.00
H17,3.79,0.13,0.17,0.00,0.00,0.00,5.48,-3.32,0.73,0.00
H18,0.77,0.66,0.07,0.00,0.00,0.00,0.29,0.21,-0.06,0.00
H19,2.44,-1.84,0.81,0.00,0.00,0.00,-0.02,0.00,0.00,0.00
H20,0.39,-3.00,1.01,0.00,0.00,0.00,-0.01,0.02,-0.01,0.00
H21,-0.40,-0.48,-1.53,0.00,0.00,0.00,0.01,-0.01,0.00,0.00
H22,-2.67,0.34,-2.03,0.00,0.00,0.00,0.00,0.00,0.00,0.00
H23,-4.56,-0.22,-0.54,0.00,0.00,0.00,-0.01,0.00,0.00,0.00
H24,-4.17,-1.63,1.46,0.00,0.00,0.00,-0.01,-0.01,0.01,0.00
H25,-1.89,-2.44,1.97,0.00,0.00,0.00,0.00,0.00,-0.01,0.00

Sum of the work: 0.70 eV. Energy above the relaxed shape: 0.66 eV

**N#Cc1ccc([C@@H]2C[C@@H]2CN)cc1**

atom,x (Å),y (Å),z (Å),dx (Å),dy (Å),dz (Å),Fx (eV/Å),Fy (eV/Å),Fz (eV/Å),work (eV)
N1,-0.88,-5.06,-1.51,-0.05,0.06,0.04,0.62,1.64,0.09,-0.04
C2,-0.58,-3.97,-1.18,0.02,0.12,-0.12,-1.29,-1.24,0.57,0.12
C3,-0.30,-2.72,-0.50,0.02,0.10,-0.05,2.45,0.16,-0.69,-0.05
C4,-1.29,-1.82,-0.08,0.08,0.19,-0.05,-5.13,-2.75,0.33,0.47
C5,-1.21,-0.64,0.63,-0.11,0.14,0.07,7.34,-5.00,-2.29,0.83
C6,0.26,-0.51,0.76,0.05,-0.17,0.03,-0.74,6.72,-0.07,0.59
C7,0.46,1.02,1.12,-0.10,0.04,-0.20,4.60,-8.68,8.87,1.29
C8,-0.60,2.03,1.63,-0.14,0.02,-0.09,1.61,0.57,3.93,0.28
C9,0.39,2.24,0.68,-0.01,-0.03,0.16,-2.19,5.68,-11.33,0.98
C10,-0.16,2.24,-0.99,0.04,0.02,-0.14,-5.84,5.61,7.98,0.62
N11,0.75,1.76,-1.74,-0.08,-0.09,0.08,-1.34,15.79,-7.92,0.97
C12,1.44,-1.25,0.36,0.19,-0.08,0.06,-7.67,-2.01,-1.15,0.68
C13,1.09,-2.43,-0.37,0.09,-0.03,-0.09,-16.95,14.00,6.59,1.27
H14,-2.37,-2.24,-0.11,0.02,0.10,0.04,1.69,0.45,-0.83,-0.02
H15,-2.02,-0.03,0.71,-0.10,0.14,-0.19,-1.40,1.79,0.91,-0.11
H16,1.37,0.99,2.00,-0.09,0.04,0.07,-2.08,-0.07,-1.98,-0.02
H17,-1.59,1.82,1.67,-0.09,0.04,0.13,-2.81,-0.46,-1.47,-0.02
H18,-0.40,2.61,2.53,-0.13,0.05,-0.10,0.31,-0.68,0.38,0.06
H19,1.13,2.91,0.52,-0.08,-0.06,-0.12,2.27,2.18,0.94,0.21
H20,-0.68,3.40,-1.13,-0.12,0.18,-0.02,2.09,-3.11,-0.24,0.40
H21,-0.97,1.63,-0.81,0.09,0.08,0.04,-2.50,-1.24,-0.16,0.17
H22,0.59,1.78,-2.72,0.13,-0.11,0.04,-0.38,1.00,-0.85,0.10
H23,1.07,1.03,-1.69,-0.04,0.14,-0.03,7.77,-18.46,3.13,1.49
H24,2.39,-0.92,0.40,0.11,-0.08,-0.03,3.08,1.42,0.62,-0.10
H25,1.73,-2.90,-0.53,-0.08,0.14,0.08,16.46,-13.28,-5.39,1.80

Sum of the work: 11.99 eV. Energy above the relaxed shape: 11.22 eV

**N/C=C/c1cccc(-c2ccc(F)cc2)c1**

atom,x (Å),y (Å),z (Å),dx (Å),dy (Å),dz (Å),Fx (eV/Å),Fy (eV/Å),Fz (eV/Å),work (eV)
N1,-1.72,-1.88,-4.92,0.06,-0.06,-0.10,-4.42,6.26,8.62,0.75
C2,-1.13,-1.94,-3.60,0.00,0.00,0.00,-0.03,-0.82,-1.77,0.00
C3,-1.17,-1.03,-2.61,0.00,0.00,0.00,-0.29,0.06,-0.48,0.00
C4,-0.57,-1.21,-1.29,0.00,0.00,0.00,-0.01,-0.04,0.06,0.00
C5,-0.23,-2.46,-0.77,0.00,0.00,0.00,0.00,-0.04,-0.02,0.00
C6,0.36,-2.57,0.48,0.00,0.00,0.00,0.00,-0.01,0.01,0.00
C7,0.61,-1.44,1.25,0.00,0.00,0.00,0.01,0.02,0.00,0.00
C8,0.27,-0.17,0.76,0.00,0.00,0.00,0.00,0.00,0.02,0.00
C9,0.52,1.04,1.56,0.00,0.00,0.00,0.01,0.01,-0.02,0.00
C10,0.97,2.22,0.96,0.00,0.00,0.00,-0.01,-0.02,-0.01,0.00
C11,1.21,3.36,1.71,0.00,0.00,0.00,0.00,0.00,0.02,0.00
C12,1.01,3.31,3.08,0.00,0.00,0.00,-0.01,-0.03,0.02,0.00
F13,1.24,4.41,3.81,0.00,0.00,0.00,0.00,0.01,-0.01,0.00
C14,0.57,2.17,3.71,0.00,0.00,0.00,0.02,0.03,-0.01,0.00
C15,0.33,1.03,2.95,0.00,0.00,0.00,-0.03,-0.03,0.02,0.00
C16,-0.32,-0.08,-0.50,0.00,0.00,0.00,-0.01,-0.01,-0.05,0.00
H17,-1.31,-2.27,-5.59,0.00,0.00,0.00,4.03,-3.48,-6.16,0.00
H18,-2.08,-0.89,-5.06,0.00,0.00,0.00,0.65,-1.99,-0.41,0.00
H19,-0.62,-2.88,-3.46,0.00,0.00,0.00,0.06,0.00,0.18,0.00
H20,-1.65,-0.08,-2.80,0.00,0.00,0.00,0.02,0.03,0.01,0.00
H21,-0.45,-3.36,-1.33,0.00,0.00,0.00,0.01,0.02,0.00,0.00
H22,0.63,-3.54,0.87,0.00,0.00,0.00,-0.01,0.00,-0.01,0.00
H23,1.09,-1.53,2.21,0.00,0.00,0.00,0.00,0.00,-0.01,0.00
H24,1.14,2.24,-0.11,0.00,0.00,0.00,0.00,0.00,0.01,0.00
H25,1.56,4.28,1.25,0.00,0.00,0.00,0.00,0.01,-0.01,0.00
H26,0.42,2.17,4.78,0.00,0.00,0.00,0.00,0.00,-0.01,0.00
H27,-0.03,0.14,3.43,0.00,0.00,0.00,0.01,0.02,-0.01,0.00
H28,-0.61,0.89,-0.88,0.00,0.00,0.00,0.00,0.00,0.00,0.00

Sum of the work: 0.75 eV. Energy above the relaxed shape: 0.63 eV

**C=C[C@@H](O)C#CC**

atom,x (Å),y (Å),z (Å),dx (Å),dy (Å),dz (Å),Fx (eV/Å),Fy (eV/Å),Fz (eV/Å),work (eV)
C1,-1.72,-0.80,1.24,-0.06,-0.02,-0.04,3.68,0.84,-1.23,0.09
C2,-0.75,-1.69,0.81,0.02,-0.01,-0.04,-3.71,1.14,2.01,0.08
C3,0.43,-1.35,0.06,-0.04,0.01,0.01,2.42,-0.58,-1.39,0.06
O4,0.49,-2.08,-1.18,0.00,0.05,-0.03,3.30,-1.67,2.60,0.08
C5,0.65,0.04,-0.22,0.01,-0.03,-0.01,-0.34,2.16,0.15,0.03
C6,0.77,1.23,-0.40,0.00,-0.01,0.06,-0.10,-1.42,-0.32,0.00
C7,0.95,2.62,-0.77,0.00,-0.04,-0.02,-0.19,0.23,1.57,0.02
H8,-2.55,-1.11,1.80,-0.02,-0.02,-0.04,-1.00,-0.37,0.57,0.00
H9,-1.47,0.30,1.14,0.05,0.03,0.04,-0.76,-1.54,-0.07,0.04
H10,-0.93,-2.72,1.09,-0.01,0.02,0.06,0.29,-0.33,-0.36,0.02
H11,1.37,-1.67,0.57,0.03,0.05,-0.04,-0.79,-0.22,-0.10,0.02
H12,-0.17,-1.88,-1.76,0.07,-0.06,-0.07,-3.12,1.30,-2.08,0.08
H13,0.84,2.79,-1.80,-0.01,-0.05,0.02,0.02,0.08,-1.08,0.01
H14,0.20,3.21,-0.24,0.00,-0.05,0.00,0.03,0.13,-0.10,0.00
H15,1.92,2.94,-0.41,-0.02,-0.06,0.03,0.26,0.25,-0.17,0.01

Sum of the work: 0.55 eV. Energy above the relaxed shape: 0.56 eV